Calculated heats of reaction (isolated molecules, 298.15 K, ±0.04 eV):

{"reaction": "O=Cc1cccc(OP(=O)(O)O)c1 + water (O) → O=P(O)(O)Oc1cccc(C(O)O)c1", "type": "hydration of the carbonyl group", "reaction_enthalpy_ev": -0.159}
{"reaction": "O=Cc1cccc(OP(=O)(O)O)c1 + water (O) → O=Cc1cccc(O)c1 + phosphoric acid (O=P(O)(O)O)", "type": "hydrolysis of the phosphate", "reaction_enthalpy_ev": -0.079}
{"reaction": "O=Cc1cccc(OP(=O)(O)O)c1 + methane (C) → formaldehyde (C=O) + Cc1cccc(OP(=O)(O)O)c1", "type": "exchange of groups with methane", "reaction_enthalpy_ev": 0.513}
{"reaction": "O=Cc1cccc(OP(=O)(O)O)c1 + nitric acid (O[N+](=O)[O-]) → O=Cc1cc(OP(=O)(O)O)cc([N+](=O)[O-])c1 + water (O)", "type": "nitration of the aromatic ring with nitric acid", "reaction_enthalpy_ev": -1.199}
{"reaction": "O=P(O)(O)Oc1cccc(-c2ccccc2)c1 + chlorine (ClCl) → O=P(O)(O)Oc1cc(-c2ccccc2)ccc1Cl + hydrogen chloride (Cl)", "type": "chlorination of the aromatic ring", "reaction_enthalpy_ev": -1.203}
{"reaction": "O=P(O)(O)Oc1cccc(-c2ccccc2)c1 + nitric acid (O[N+](=O)[O-]) → O=[N+]([O-])c1ccc(-c2ccccc2)cc1OP(=O)(O)O + water (O)", "type": "nitration of the aromatic ring with nitric acid", "reaction_enthalpy_ev": -1.241}
{"reaction": "O=P(O)(O)Oc1cccc(-c2ccccc2)c1 + nitric acid (O[N+](=O)[O-]) → O=[N+]([O-])c1ccc(OP(=O)(O)O)cc1-c1ccccc1 + water (O)", "type": "nitration of the aromatic ring with nitric acid", "reaction_enthalpy_ev": -1.097}
{"reaction": "O=P(O)(O)Oc1cccc(-c2ccccc2)c1 + chlorine (ClCl) → O=P(O)(O)Oc1ccc(Cl)c(-c2ccccc2)c1 + hydrogen chloride (Cl)", "type": "chlorination of the aromatic ring", "reaction_enthalpy_ev": -1.168}